## Calculated reaction thermochemistry (gas phase, 298.15 K, ±3 kJ/mol)

| reaction | type | heat of reaction (kJ/mol) | ΔG (kJ/mol) |
| --- | --- | --- | --- |
| C#CCC(C)N=O + ClCl → C#CC(Cl)C(C)N=O + Cl | chlorination of a saturated carbon | -106.5 | -103.4 |
| C#CCC(CC1CCC1)N=O + ClCl → C#CCC(N=O)C(Cl)C1CCC1 + Cl | chlorination of a saturated carbon | -121.3 | -116.9 |
| C#CCC(Cc1cccs1)N=O + [H][H] → C=CCC(Cc1cccs1)N=O | hydrogenation of the C#C bond to C=C | -166.0 | -130.4 |